## Conformers, calculated (isolated molecules, atoms numbered as in the SMILES, hydrogens last, ±0.1 kcal/mol)

### CC(C)(C)c1cc2cccc(Cl)c2[nH]1

conformer	shape	ΔE (kcal/mol)
1	C1-C2-C5-C6 0°	0.00
2	C1-C2-C5-C6 180°	1.11

### CC(C)(C)c1cc2ccccc2[nH]1

conformer	shape	ΔE (kcal/mol)
1	C1-C2-C5-C6 -120°	0.00
2	C1-C2-C5-C6 180°	1.13

### CC(C)(C)c1cccc2cc(CO)[nH]c12

conformer	shape	ΔE (kcal/mol)
1	C1-C2-C5-C6 0°; C10-C11-C12-O13 -129°; C11-C12-O13-H31 59°	0.00
2	C1-C2-C5-C6 1°; C10-C11-C12-O13 142°; C11-C12-O13-H31 173°	1.10
3	C1-C2-C5-C6 0°; C10-C11-C12-O13 180°; C11-C12-O13-H31 179°	1.66
4	C1-C2-C5-C6 180°; C10-C11-C12-O13 -129°; C11-C12-O13-H31 58°	1.75
5	C1-C2-C5-C6 0°; C10-C11-C12-O13 53°; C11-C12-O13-H31 39°	2.73

### CC(C)(C)c1cccc2cc(N)[nH]c12

conformer	shape	ΔE (kcal/mol)
1	C1-C2-C5-C6 -2°; C10-C11-N12-H28 124°	0.00
2	C1-C2-C5-C6 178°; C10-C11-N12-H28 3°	1.56

### CC(C)(C)c1cccc2cc(O)[nH]c12

conformer	shape	ΔE (kcal/mol)
1	C1-C2-C5-C6 -119°; C10-C11-O12-H28 0°	0.00
2	C1-C2-C5-C6 180°; C10-C11-O12-H28 0°	1.50
3	C1-C2-C5-C6 0°; C10-C11-O12-H28 -177°	3.49
4	C1-C2-C5-C6 -178°; C10-C11-O12-H28 -122°	4.22

### CC(C)(C)c1cccc2cc(S(C)(=O)=O)[nH]c12

conformer	shape	ΔE (kcal/mol)
1	C1-C2-C5-C6 1°; C10-C11-S12-C13 -82°	0.00
2	C1-C2-C5-C6 180°; C10-C11-S12-C13 -84°	1.76